Calculated conformers (isolated molecules, atoms numbered as in the SMILES, hydrogens last, from a machine-learned potential, ±0.004 eV)

N#CCBC[N+](=O)[O-]:

| conformer | shape | relative energy (eV) |
| --- | --- | --- |
| 1 | C2-C3-B4-C5 0°; C3-B4-C5-N6 180°; B4-C5-N6-O7 91° | 0.000 |
| 2 | C2-C3-B4-C5 179°; C3-B4-C5-N6 0°; B4-C5-N6-O7 88° | 0.003 |
| 3 | C2-C3-B4-C5 176°; C3-B4-C5-N6 -2°; B4-C5-N6-O7 81° | 0.003 |
| 4 | C2-C3-B4-C5 179°; C3-B4-C5-N6 -180°; B4-C5-N6-O7 -89° | 0.108 |

13
N#CCBC[N+](=O)[O-] conformer 1, 0.000 eV
N 0.026 2.962 -0.851
C -0.413 1.924 -1.109
C -0.925 0.585 -1.368
B -0.415 -0.522 -0.379
C 0.570 -0.149 0.775
N 0.927 -1.329 1.597
O 1.909 -1.970 1.259
O 0.185 -1.603 2.527
H -0.670 0.283 -2.388
H -2.019 0.598 -1.342
H -0.791 -1.638 -0.529
H 1.495 0.266 0.372
H 0.122 0.592 1.437

13
N#CCBC[N+](=O)[O-] conformer 2, 0.003 eV
N 3.358 -0.775 -1.436
C 2.356 -0.702 -0.864
C 1.084 -0.587 -0.165
B 0.177 0.607 -0.617
C -1.225 0.836 0.049
N -1.531 -0.180 1.085
O -1.155 0.052 2.224
O -2.080 -1.207 0.717
H 1.262 -0.499 0.912
H 0.518 -1.518 -0.277
H 0.504 1.376 -1.458
H -1.255 1.813 0.532
H -2.013 0.784 -0.702

13
N#CCBC[N+](=O)[O-] conformer 3, 0.003 eV
N -3.013 -1.144 -1.883
C -2.189 -0.603 -1.279
C -1.132 0.050 -0.520
B 0.068 -0.871 -0.116
C 1.321 -0.274 0.616
N 1.224 1.193 0.800
O 0.550 1.591 1.740
O 1.768 1.905 -0.029
H -1.549 0.465 0.405
H -0.764 0.921 -1.071
H 0.073 -2.039 -0.323
H 1.410 -0.719 1.607
H 2.231 -0.475 0.053

13
N#CCBC[N+](=O)[O-] conformer 4, 0.108 eV
N 2.503 -2.219 1.882
C 1.891 -1.755 1.018
C 1.106 -1.156 -0.054
B 0.096 -0.039 0.398
C -0.756 0.659 -0.721
N -1.661 1.688 -0.154
O -2.772 1.322 0.197
O -1.215 2.818 -0.037
H 0.551 -1.945 -0.571
H 1.785 -0.746 -0.808
H -0.032 0.273 1.534
H -1.382 -0.064 -1.243
H -0.113 1.163 -1.442

N#CCBN:

| conformer | shape | relative energy (eV) |
| --- | --- | --- |
| 1 | C2-C3-B4-N5 0°; C3-B4-N5-H9 180° | 0.000 |
| 2 | C2-C3-B4-N5 130°; C3-B4-N5-H9 178° | 0.138 |
| 3 | C2-C3-B4-N5 77°; C3-B4-N5-H9 -178° | 0.168 |

10
N#CCBN conformer 1, 0.000 eV
N 0.461 -2.295 -1.037
C 0.510 -1.138 -1.037
C 0.509 0.312 -0.917
B -0.194 0.804 0.423
N -0.715 -0.114 1.314
H 1.537 0.677 -0.951
H 0.002 0.745 -1.781
H -0.271 1.968 0.656
H -1.166 0.150 2.171
H -0.673 -1.109 1.158

10
N#CCBN conformer 2, 0.138 eV
N 1.189 2.228 -1.663
C 1.089 1.304 -0.975
C 0.918 0.141 -0.111
B -0.550 0.069 0.496
N -1.281 -1.103 0.413
H 1.185 -0.754 -0.674
H 1.629 0.232 0.713
H -1.022 1.010 1.049
H -2.201 -1.195 0.804
H -0.956 -1.933 -0.052

10
N#CCBN conformer 3, 0.168 eV
N -2.002 -1.043 1.607
C -1.542 -0.526 0.680
C -0.917 0.127 -0.466
B 0.536 0.664 -0.075
N 1.595 -0.223 0.016
H -0.860 -0.601 -1.277
H -1.568 0.935 -0.795
H 0.732 1.816 0.146
H 2.516 0.065 0.291
H 1.508 -1.214 -0.128

N#CCCBC(F)F:

| conformer | shape | relative energy (eV) |
| --- | --- | --- |
| 1 | C2-C3-C4-B5 57°; C3-C4-B5-C6 12°; C4-B5-C6-F7 155° | 0.000 |
| 2 | C2-C3-C4-B5 -179°; C3-C4-B5-C6 -179°; C4-B5-C6-F7 -3° | 0.023 |
| 3 | C2-C3-C4-B5 61°; C3-C4-B5-C6 -180°; C4-B5-C6-F7 122° | 0.024 |
| 4 | C2-C3-C4-B5 -180°; C3-C4-B5-C6 1°; C4-B5-C6-F7 -1° | 0.046 |
| 5 | C2-C3-C4-B5 178°; C3-C4-B5-C6 -1°; C4-B5-C6-F7 -179° | 0.057 |

14
N#CCCBC(F)F conformer 1, 0.000 eV
N 1.847 0.830 1.899
C 1.033 0.051 1.640
C -0.034 -0.871 1.252
C -1.112 -0.137 0.443
B -0.706 0.615 -0.860
C 0.714 0.452 -1.560
F 0.663 0.746 -2.893
F 1.173 -0.843 -1.466
H 0.413 -1.673 0.668
H -0.456 -1.309 2.155
H -1.871 -0.862 0.119
H -1.662 0.553 1.088
H -1.481 1.353 -1.375
H 1.478 1.094 -1.110

14
N#CCCBC(F)F conformer 2, 0.023 eV
N 1.737 -3.418 -0.702
C 1.091 -2.480 -0.904
C 0.281 -1.283 -1.129
C 0.277 -0.347 0.082
B -0.568 0.943 -0.059
C -0.631 1.990 1.138
F 0.062 1.576 2.242
F -1.942 2.127 1.522
H -0.733 -1.600 -1.372
H 0.672 -0.771 -2.008
H -0.083 -0.871 0.976
H 1.299 -0.065 0.358
H -1.202 1.213 -1.030
H -0.260 2.987 0.886

14
N#CCCBC(F)F conformer 3, 0.024 eV
N -0.769 -1.346 2.917
C -0.006 -1.335 2.048
C 0.927 -1.301 0.922
C 0.311 -0.607 -0.296
B -0.107 0.877 -0.128
C -0.759 1.654 -1.355
F -1.990 2.125 -0.978
F -0.961 0.849 -2.445
H 1.213 -2.326 0.690
H 1.827 -0.780 1.247
H 1.006 -0.661 -1.142
H -0.567 -1.158 -0.652
H 0.051 1.500 0.872
H -0.175 2.510 -1.701

14
N#CCCBC(F)F conformer 4, 0.046 eV
N 0.286 -3.331 -1.846
C 0.383 -2.409 -1.154
C 0.473 -1.220 -0.305
C -0.569 -0.172 -0.707
B -0.652 1.177 0.056
C 0.275 1.658 1.259
F 1.225 0.748 1.640
F -0.536 1.856 2.349
H 1.482 -0.821 -0.382
H 0.339 -1.527 0.731
H -0.451 0.087 -1.767
H -1.574 -0.610 -0.675
H -1.482 1.965 -0.267
H 0.800 2.597 1.069

N#CCCB[C@@H]1CO1:

| conformer | shape | relative energy (eV) |
| --- | --- | --- |
| 1 | C2-C3-C4-B5 64°; C3-C4-B5-C6 -140°; C4-B5-C6-C7 59° | 0.000 |
| 2 | C2-C3-C4-B5 -63°; C3-C4-B5-C6 153°; C4-B5-C6-C7 -129° | 0.055 |
| 3 | C2-C3-C4-B5 175°; C3-C4-B5-C6 163°; C4-B5-C6-C7 -132° | 0.072 |
| 4 | C2-C3-C4-B5 -180°; C3-C4-B5-C6 70°; C4-B5-C6-C7 60° | 0.079 |
| 5 | C2-C3-C4-B5 179°; C3-C4-B5-C6 -1°; C4-B5-C6-C7 -128° | 0.080 |

16
N#CCCB[C@@H]1CO1 conformer 1, 0.000 eV
N 0.465 -1.468 2.518
C 1.148 -1.108 1.657
C 1.935 -0.628 0.519
C 1.001 -0.174 -0.612
B 0.089 1.044 -0.247
C -1.380 1.102 -0.701
C -2.206 -0.034 -0.198
O -1.872 0.045 -1.561
H 2.557 0.198 0.863
H 2.596 -1.431 0.198
H 1.622 0.173 -1.448
H 0.425 -1.016 -0.996
H 0.518 1.932 0.426
H -1.923 2.031 -0.823
H -3.240 0.173 0.048
H -1.735 -0.838 0.356

16
N#CCCB[C@@H]1CO1 conformer 2, 0.055 eV
N 2.698 -1.422 -0.913
C 2.354 -0.902 0.061
C 1.857 -0.246 1.271
C 0.324 -0.189 1.268
B -0.306 0.653 0.108
C -1.713 0.346 -0.431
C -1.783 0.201 -1.914
O -2.349 1.322 -1.289
H 2.240 -0.789 2.134
H 2.275 0.760 1.301
H -0.092 -1.196 1.321
H -0.002 0.312 2.190
H 0.308 1.542 -0.400
H -2.428 -0.262 0.115
H -2.482 -0.524 -2.310
H -0.901 0.396 -2.512

16
N#CCCB[C@@H]1CO1 conformer 3, 0.072 eV
N 0.892 -4.329 0.050
C 1.047 -3.194 -0.111
C 1.212 -1.752 -0.296
C 0.068 -0.947 0.326
B 0.231 0.606 0.264
C -0.972 1.539 0.495
C -1.146 2.625 -0.512
O -0.701 2.934 0.780
H 2.166 -1.458 0.141
H 1.281 -1.557 -1.366
H -0.893 -1.266 -0.085
H -0.002 -1.186 1.396
H 1.284 1.112 0.019
H -1.897 1.195 0.947
H -2.158 2.928 -0.749
H -0.411 2.750 -1.298

16
N#CCCB[C@@H]1CO1 conformer 4, 0.079 eV
N -1.336 -2.045 -3.183
C -0.987 -1.179 -2.500
C -0.522 -0.101 -1.628
C 0.635 -0.568 -0.718
B 1.100 0.616 0.200
C 0.175 1.121 1.329
C -0.195 0.126 2.374
O -1.152 0.539 1.431
H -1.359 0.240 -1.021
H -0.211 0.728 -2.265
H 0.249 -1.383 -0.100
H 1.438 -0.971 -1.332
H 2.160 1.145 0.066
H 0.210 2.144 1.686
H -0.342 0.487 3.383
H 0.137 -0.901 2.278

N#CCCBOC(F)(F)F:

| conformer | shape | relative energy (eV) |
| --- | --- | --- |
| 1 | C2-C3-C4-B5 179°; C3-C4-B5-O6 0°; C4-B5-O6-C7 -180°; B5-O6-C7-F8 -60° | 0.000 |
| 2 | C2-C3-C4-B5 -67°; C3-C4-B5-O6 -11°; C4-B5-O6-C7 -179°; B5-O6-C7-F8 -60° | 0.013 |
| 3 | C2-C3-C4-B5 177°; C3-C4-B5-O6 162°; C4-B5-O6-C7 178°; B5-O6-C7-F8 61° | 0.055 |
| 4 | C2-C3-C4-B5 67°; C3-C4-B5-O6 10°; C4-B5-O6-C7 179°; B5-O6-C7-F8 -119° | 0.061 |

15
N#CCCBOC(F)(F)F conformer 1, 0.000 eV
N 3.174 -2.518 1.187
C 2.200 -2.002 0.842
C 0.985 -1.314 0.403
C 1.159 0.207 0.403
B -0.084 1.017 -0.068
O -1.203 0.301 -0.422
C -2.325 0.930 -0.851
F -2.804 1.759 0.070
F -3.243 0.020 -1.115
F -2.098 1.633 -1.955
H 0.731 -1.673 -0.593
H 0.168 -1.610 1.060
H 1.438 0.558 1.401
H 2.007 0.491 -0.227
H -0.108 2.202 -0.134

15
N#CCCBOC(F)(F)F conformer 2, 0.013 eV
N 2.217 -1.957 -0.893
C 1.772 -0.917 -1.133
C 1.219 0.413 -1.390
C 0.923 1.158 -0.085
B -0.217 0.562 0.798
O -0.995 -0.417 0.234
C -2.025 -0.973 0.918
F -1.613 -1.551 2.039
F -2.593 -1.886 0.156
F -2.940 -0.063 1.240
H 1.936 0.961 -2.000
H 0.312 0.290 -1.980
H 1.831 1.256 0.513
H 0.630 2.188 -0.318
H -0.457 0.936 1.899

15
N#CCCBOC(F)(F)F conformer 3, 0.055 eV
N 0.175 -2.310 3.689
C 0.227 -1.417 2.957
C 0.283 -0.308 2.004
C -0.092 -0.748 0.585
B -0.117 0.413 -0.455
O -0.075 0.053 -1.778
C -0.131 0.989 -2.755
F 0.887 1.840 -2.675
F -1.256 1.693 -2.694
F -0.079 0.383 -3.925
H -0.388 0.475 2.354
H 1.291 0.105 2.028
H 0.561 -1.552 0.243
H -1.099 -1.182 0.596
H -0.189 1.567 -0.172

15
N#CCCBOC(F)(F)F conformer 4, 0.061 eV
N -2.371 -1.928 -0.165
C -1.935 -0.978 -0.658
C -1.387 0.250 -1.237
C -0.888 1.205 -0.147
B 0.349 0.723 0.675
O 0.997 -0.388 0.206
C 2.098 -0.961 0.749
F 3.082 -0.939 -0.139
F 2.523 -0.354 1.849
F 1.832 -2.221 1.048
H -0.576 -0.027 -1.909
H -2.167 0.714 -1.838
H -1.700 1.458 0.538
H -0.606 2.158 -0.608
H 0.749 1.288 1.637

N#CCCB[SiH3]:

| conformer | shape | relative energy (eV) |
| --- | --- | --- |
| 1 | C2-C3-C4-B5 62°; C3-C4-B5-Si6 10° | 0.000 |
| 2 | C2-C3-C4-B5 180°; C3-C4-B5-Si6 180° | 0.021 |
| 3 | C2-C3-C4-B5 180°; C3-C4-B5-Si6 0° | 0.022 |
| 4 | C2-C3-C4-B5 179°; C3-C4-B5-Si6 177° | 0.023 |
| 5 | C2-C3-C4-B5 65°; C3-C4-B5-Si6 -166° | 0.035 |

14
N#CCCB[SiH3] conformer 1, 0.000 eV
N 0.569 0.928 2.585
C 0.392 -0.012 1.935
C 0.122 -1.165 1.075
C -1.024 -0.858 0.104
B -0.827 0.309 -0.918
Si 0.882 1.308 -1.306
H -0.107 -2.019 1.711
H 1.038 -1.396 0.531
H -1.956 -0.708 0.656
H -1.217 -1.745 -0.516
H -1.787 0.609 -1.563
H 2.072 0.761 -0.621
H 1.131 1.267 -2.765
H 0.711 2.721 -0.907

14
N#CCCB[SiH3] conformer 2, 0.021 eV
N -2.141 -3.401 -0.065
C -1.507 -2.533 -0.490
C -0.701 -1.418 -0.990
C -0.302 -0.439 0.119
B 0.566 0.782 -0.318
Si 1.185 2.186 0.986
H 0.185 -1.828 -1.473
H -1.273 -0.905 -1.763
H 0.237 -0.969 0.915
H -1.194 -0.061 0.632
H 0.882 0.897 -1.466
H 0.751 1.916 2.373
H 2.662 2.268 0.962
H 0.650 3.504 0.577

14
N#CCCB[SiH3] conformer 3, 0.022 eV
N 3.794 0.707 0.580
C 2.648 0.683 0.426
C 1.200 0.615 0.226
C 0.712 -0.819 -0.001
B -0.816 -1.039 -0.227
Si -2.270 0.358 -0.254
H 0.716 1.054 1.097
H 0.946 1.247 -0.625
H 1.011 -1.457 0.840
H 1.236 -1.264 -0.856
H -1.162 -2.168 -0.405
H -1.798 1.741 -0.028
H -2.954 0.311 -1.565
H -3.263 0.031 0.793

14
N#CCCB[SiH3] conformer 4, 0.023 eV
N -1.188 -0.320 -3.819
C -0.479 -0.428 -2.913
C 0.388 -0.549 -1.739
C -0.274 -0.009 -0.467
B 0.566 -0.115 0.845
Si -0.096 0.629 2.595
H 0.648 -1.599 -1.615
H 1.315 -0.015 -1.944
H -1.227 -0.524 -0.291
H -0.576 1.034 -0.609
H 1.645 -0.630 0.811
H 0.657 1.876 2.866
H 0.159 -0.308 3.710
H -1.537 0.957 2.570